Computed vibrations of N#CCC(=O)CCC(=O)O, C6H7NO3 (gas phase, harmonic)

Harmonic vibrations (cm^-1): 27, 55, 62, 97, 127, 226, 284, 331, 357, 448, 479, 502, 521, 620, 649, 704, 760, 807, 875, 964, 979, 1007, 1065, 1154, 1179, 1212, 1228, 1261, 1301, 1326, 1405, 1433, 1454, 1462, 1468, 1790, 1805, 2299, 3060, 3061, 3079, 3114, 3128, 3140, 3771
Zero-point energy: 335 kJ/mol
Entropy at 298.15 K (vibrations below 60 cm^-1 counted as 60): 424.4 J/(mol K)
Rotational constants (GHz): 2.804, 0.705, 0.683